## Bonds broken and formed (calculated, gas phase, 298.15 K, bond dissociation enthalpies in kcal/mol, ±0.6 kcal/mol)

COOc1cccc(CC(=O)OC)c1 + ammonia, N -> methylamine, CN + COC(=O)Cc1cccc(OO)c1
Broken: C-O in COOc1cccc(CC(=O)OC)c1 68.5, N-H in ammonia, N 107.2
Formed: C-N in methylamine, CN 84.2, O-H in COC(=O)Cc1cccc(OO)c1 86.3
ΔH = 175.7 - 170.5 = 5.2 kcal/mol